## Calculated reaction enthalpies from bond strengths (gas phase, 298.15 K, bond dissociation enthalpies in kJ/mol, from a machine-learned potential, ±2 kJ/mol)

Fc1nnn(C(F)F)n1 + methane (C) → fluoromethane (CF) + FC(F)n1ncnn1: ΔH 18 kJ/mol
  broken: F-C in Fc1nnn(C(F)F)n1 552, C-H in methane (C) 438
  formed: F-C in fluoromethane (CF) 461, C-H in FC(F)n1ncnn1 511

NCc1cccc(C(=O)Cc2ccccc2)c1 + water (O) → NCc1cccc(C(=O)CO)c1 + benzene (c1ccccc1): ΔH 54 kJ/mol
  broken: C-C in NCc1cccc(C(=O)Cc2ccccc2)c1 409, O-H in water (O) 496
  formed: C-O in NCc1cccc(C(=O)CO)c1 380, C-H in benzene (c1ccccc1) 471